Conformers (computed, isolated molecules, atoms numbered as in the SMILES, hydrogens last, machine-learned potential, ±0.1 kcal/mol)

C=C(C)[C@@]1(N)[C@@H](C(=O)N(C)c2cnon2)[C@H]1OCOC1CCCC1

conformer,shape,energy above the lowest (kcal/mol)
1,C1-C2-C4-N5 -103°; C2-C4-N5-H30 47°; C4-C6-C7-O8 85°; C6-C7-N9-C10 4°; C7-N9-C11-C12 -7°,0.00
2,C1-C2-C4-N5 -104°; C2-C4-N5-H30 47°; C4-C6-C7-O8 86°; C6-C7-N9-C10 5°; C7-N9-C11-C12 -4°,0.07
3,C1-C2-C4-N5 -105°; C2-C4-N5-H30 -172°; C4-C6-C7-O8 81°; C6-C7-N9-C10 5°; C7-N9-C11-C12 -10°,3.50
4,C1-C2-C4-N5 -21°; C2-C4-N5-H30 -60°; C4-C6-C7-O8 -27°; C6-C7-N9-C10 -3°; C7-N9-C11-C12 4°,3.77
5,C1-C2-C4-N5 -95°; C2-C4-N5-H30 63°; C4-C6-C7-O8 -49°; C6-C7-N9-C10 3°; C7-N9-C11-C12 0°,5.42

CS[C@H]1NC[C@@H](C(C)(C)C)N1

conformer,shape,energy above the lowest (kcal/mol)
1,C1-S2-C3-N4 73°; C5-C6-C7-C8 174°,0.00
2,C1-S2-C3-N4 -65°; C5-C6-C7-C8 180°,0.43
3,C1-S2-C3-N4 61°; C5-C6-C7-C8 -179°,0.62
4,C1-S2-C3-N4 -172°; C5-C6-C7-C8 62°,1.20
5,C1-S2-C3-N4 170°; C5-C6-C7-C8 66°,1.54